Tautomers, calculated (gas phase, 298.15 K, from a machine-learned potential, ±0.02 eV)

tautomer A	tautomer B	ΔH (A to B) (eV)	ΔG (A to B) (eV)
CC(C)(C)COC(=O)C(O)c1ccccc1	CC(C)(C)COC(O)=C(O)c1ccccc1	1.031	1.035
CC(C)(C)COC(=O)C(O)c1ccccc1	CC(C)(C)COC(O)C(=O)c1ccccc1	0.518	0.528
CC(C)C(O)C(=O)OCBr	CC(C)C(=O)C(O)OCBr	0.457	0.448
CC(C)C(O)C(=O)OCBr	CC(C)=C(O)C(O)OCBr	0.923	0.903
CC(C)C(O)C(=O)OCBr	CC(C)C(O)=C(O)OCBr	1.055	1.037